Heats of reaction (calculated, gas phase, 298.15 K, from a machine-learned potential, ±0.03 eV)

| reaction | type | reaction enthalpy (eV) |
| --- | --- | --- |
| Nc1ccc(S)nn1 + chlorine (ClCl) ⇌ Nc1nnc(S)cc1Cl + hydrogen chloride (Cl) | chlorination of the aromatic ring | -1.265 |
| Nc1cccnn1 + chlorine (ClCl) ⇌ Nc1cc(Cl)cnn1 + hydrogen chloride (Cl) | chlorination of the aromatic ring | -1.242 |
| O=C(O)c1ccc(-c2ccccc2)nn1 + chlorine (ClCl) ⇌ O=C(O)c1nnc(-c2ccccc2)cc1Cl + hydrogen chloride (Cl) | chlorination of the aromatic ring | -1.021 |
| O=C(O)c1ccc(Br)nn1 + hydrogen chloride (Cl) ⇌ O=C(O)c1ccc(Cl)nn1 + hydrogen bromide (Br) | exchange of bromine for chlorine | 0.024 |
| O=C(O)c1ccc(C(=O)O)nn1 + chlorine (ClCl) ⇌ O=C(O)c1cc(Cl)c(C(=O)O)nn1 + hydrogen chloride (Cl) | chlorination of the aromatic ring | -0.973 |
| O=C(O)c1ccc(C(F)(F)F)nn1 + methanol (CO) ⇌ COC(=O)c1ccc(C(F)(F)F)nn1 + water (O) | esterification with methanol | -0.115 |
| O=C(O)c1ccc(C2CC2)nn1 + hydrogen ([H][H]) ⇌ CCCc1ccc(C(=O)O)nn1 | opening of the three-membered ring with hydrogen | -1.489 |
| O=C(O)c1ccc(CO)nn1 + nitric acid (O[N+](=O)[O-]) ⇌ O=C(O)c1cc([N+](=O)[O-])c(CO)nn1 + water (O) | nitration of the aromatic ring with nitric acid | -0.930 |
| O=C(O)c1ccc(Cc2ccccc2)nn1 + chlorine (ClCl) ⇌ O=C(O)c1nnc(Cc2ccccc2)cc1Cl + hydrogen chloride (Cl) | chlorination of the aromatic ring | -1.018 |
| O=C(O)c1ccc(Cl)nn1 ⇌ Clc1cccnn1 + carbon dioxide (O=C=O) | loss of carbon dioxide | -0.202 |
| O=C(O)c1ccc(F)nn1 + methanol (CO) ⇌ COC(=O)c1ccc(F)nn1 + water (O) | esterification with methanol | -0.103 |
| O=Cc1ccc(-c2ccccc2)nn1 + water (O) ⇌ OC(O)c1ccc(-c2ccccc2)nn1 | hydration of the carbonyl group | -0.263 |